# Calculated geometry (gas phase, Å, at the energy minimum)

## COC(=O)[C@@H](O)[C@H](C)O, C5H10O4

Rotational constants (GHz): 2.761, 1.083, 0.953

19
COC(=O)[C@@H](O)[C@H](C)O C5H10O4
O -1.0755 0.2938 1.3344
H -1.8955 2.0120 2.1640
O -0.5180 1.9470 -0.0830
H 2.5464 -1.4132 -0.2156
H -1.6121 -0.8234 -0.9590
H 0.1387 -1.8866 0.2705
C -1.1336 1.2700 2.3858
H 0.5895 -1.6947 -2.4772
H -0.1712 1.7630 2.4905
C 1.7867 -0.6463 -0.3448
H -1.3836 0.7154 3.2820
C -0.7470 0.7831 0.1416
O -0.4073 0.3054 -2.1665
H -0.2478 1.2422 -1.9949
O 0.5167 -2.2229 -1.6755
C 0.4445 -1.3079 -0.6003
H 2.0674 -0.0179 -1.1895
C -0.6604 -0.2903 -0.9163
H 1.7620 -0.0284 0.5539

## O=C(Nc1nnncc1OCc1cccc2c1NC2)[C@@H]1CNCS1, C15H16N6O2S

Rotational constants (GHz): 0.337, 0.174, 0.140

40
O=C(Nc1nnncc1OCc1cccc2c1NC2)[C@@H]1CNCS1 C15H16N6O2S
H 0.2990 4.2075 -3.5657
C 0.4741 2.5387 -0.5692
H 2.5422 -2.8924 -0.5169
N 2.4895 0.9482 3.3490
N -1.4288 3.2466 -2.9115
S 0.3595 1.2436 -2.9578
C 1.3378 1.3259 1.3863
H -1.8583 3.0290 -2.0194
C -1.5693 -3.0392 1.9847
H 0.5297 -5.5093 0.8838
H -1.3768 -5.1162 2.4408
C -0.0529 -2.1706 0.4285
C 0.0909 -4.5265 0.9795
C -1.1911 2.0401 -3.6439
C -0.9867 -4.2983 1.8523
H -2.0181 1.3433 -3.5542
O -0.8309 0.4618 1.0338
C 0.5190 -3.4287 0.2720
H -0.2524 4.6775 -1.9425
H -2.3971 -2.9210 2.6735
N 1.4562 0.3281 3.8659
N 1.4381 1.8169 0.0876
H 2.3682 1.7935 -0.2974
H 1.2920 -3.1387 -1.7726
C -0.1358 3.8466 -2.6334
H 0.5402 -0.9064 -1.1468
H -0.9927 2.2568 -4.6904
H -2.1850 -0.3972 2.3688
C -1.1235 -1.9175 1.2668
H -2.5626 -0.4414 0.6485
N 2.4343 1.4461 2.1222
C 1.4804 -2.8356 -0.7441
C 0.7774 2.7634 -2.0395
C 0.3432 0.1534 3.1402
H 1.8332 2.9865 -2.1942
H -0.4325 -0.4207 3.6239
C -1.7635 -0.5676 1.3762
O -0.5446 2.9313 -0.0410
N 0.8838 -1.4947 -0.3959
C 0.2137 0.6373 1.8519

## Nc1ocnc1[C@@H](F)C[C@]1(B(O)OB(O)O)CO1, C7H11B2FN2O6

Rotational constants (GHz): 0.498, 0.391, 0.262

29
Nc1ocnc1[C@@H](F)C[C@]1(B(O)OB(O)O)CO1 C7H11B2FN2O6
C 1.7119 0.7365 0.8440
F 2.1599 1.7285 1.7253
H 1.6312 -2.9115 2.2836
O -1.7364 -1.0538 0.1970
C 0.5501 2.7108 -0.3479
C -0.4280 1.5372 -1.8633
H 0.4862 -2.6140 -1.4220
H -1.0530 1.3813 -2.7235
C 0.8535 1.4014 -0.1732
O -3.8630 -0.1565 -0.0957
O 1.8542 -2.2278 0.2885
B -2.7975 -0.7999 -0.6432
H 0.5944 -3.7660 1.0309
H -4.5601 -0.0337 -0.7408
N 0.7958 3.8784 0.3398
N 0.2047 0.6635 -1.1623
C 1.1219 -2.8676 1.3288
O -2.8098 -1.1327 -1.9655
C 1.0079 -0.3357 1.6582
H 0.9910 4.6628 -0.2624
C 0.6776 -1.5527 0.8286
O -0.2729 2.8123 -1.4304
H 1.5067 3.7524 1.0422
H 2.6014 0.3073 0.3799
O -0.4332 -2.3547 -1.2980
H 0.0912 0.0741 2.0848
H 1.6805 -0.6116 2.4716
H -2.0266 -1.6405 -2.2047
B -0.5398 -1.5879 -0.1704

## CC(=O)NC[C@@](N)(O)c1ccc(N)cc1, C10H15N3O2

Rotational constants (GHz): 1.002, 0.376, 0.313

30
CC(=O)NC[C@@](N)(O)c1ccc(N)cc1 C10H15N3O2
H -3.6582 1.1708 1.3170
H -1.8650 -0.3032 -0.8361
N 1.8130 1.7004 -1.5231
N 1.7701 -3.7412 1.8196
C -0.4863 1.0786 -1.6621
C 2.0091 -2.2339 -0.0669
C 1.5604 -2.4915 1.2300
H 2.5816 -4.2270 1.4756
O 0.3520 2.2462 0.2851
C 1.0364 -0.0160 -0.0058
H -0.2112 0.3200 -2.3900
H 1.7556 -3.7280 2.8258
H 0.0484 0.4925 1.8167
H 1.6146 2.6142 -1.9128
C 0.5882 -0.2777 1.2865
H -0.4450 2.7196 0.0051
C 0.8454 -1.4980 1.8986
H 2.5647 -2.9948 -0.6002
C 0.6943 1.2882 -0.7010
H 2.6300 1.8049 -0.9344
N -1.7063 0.6739 -1.0009
H 2.1111 -0.8237 -1.6740
C -3.7620 1.0169 0.2446
H -0.6859 2.0132 -2.1884
C -2.5399 1.5737 -0.4335
H -4.6289 1.5798 -0.0902
H 0.4910 -1.6818 2.9050
C 1.7485 -1.0134 -0.6734
H -3.9131 -0.0417 0.0476
O -2.3127 2.7790 -0.4644